Deprotonation enthalpies (computed, isolated molecules, 298.15 K, from a machine-learned potential, ±0.5 kcal/mol)

C#Cc1nccc(Cl)n1

| ion formed | atom | deprotonation enthalpy (kcal/mol) |
| --- | --- | --- |
| [C-]#Cc1nccc(Cl)n1 | C | 361.9 |

C#Cc1nccc(N(C)C)n1

| ion formed | atom | deprotonation enthalpy (kcal/mol) |
| --- | --- | --- |
| [C-]#Cc1nccc(N(C)C)n1 | C | 370.5 |